Calculated reaction energies (gas phase, 298.15 K, from a machine-learned potential, ±0.7 kcal/mol)

reaction	ΔH (kcal/mol)
C=CCOCOC=O + CC -> C=CCOCOC(C)=O + C	-10.0
CC(=O)OCOCC1CC=CCC1 -> C=CCOCOC(C)=O + C=CC=C	40.3
CC(=O)OCOCC(C)Cl -> C=CCOCOC(C)=O + Cl	18.1
C=CC(Cl)OCOC(C)=O + Cl -> C=CCOCOC(C)=O + ClCl	33.3
O=C(O)c1n[nH]c(C(F)(F)F)c1[N+](=O)[O-] + O -> O=C(O)c1cc(C(F)(F)F)[nH]n1 + O[N+](=O)[O-]	16.5
Cc1cc(C(=O)O)n[nH]1 + FC(F)F -> O=C(O)c1cc(C(F)(F)F)[nH]n1 + C	0.9
COC(=O)c1cc(C(F)(F)F)[nH]n1 + O -> O=C(O)c1cc(C(F)(F)F)[nH]n1 + CO	5.1
C[Si](C)(C)OC(Br)CC(=O)O -> C[Si](C)(C)OC=CC(=O)O + Br	13.8
CC=CO[Si](C)(C)C + O=CO -> C[Si](C)(C)OC=CC(=O)O + C	-12.3
C[Si](C)(C)OC(Br)C(Br)C(=O)O -> C[Si](C)(C)OC=CC(=O)O + BrBr	20.8
CNC(=O)C=CO[Si](C)(C)C + O -> C[Si](C)(C)OC=CC(=O)O + CN	5.8
CC(=NO)c1cccc2ccc(S(C)(=O)=O)cc12 + O -> CC(=O)c1cccc2ccc(S(C)(=O)=O)cc12 + NO	11.7
CS(=O)(=O)c1ccc2cccc(C(=O)CCl)c2c1 + Cl -> CC(=O)c1cccc2ccc(S(C)(=O)=O)cc12 + ClCl	24.2
CC(O)c1cccc2ccc(S(C)(=O)=O)cc12 -> CC(=O)c1cccc2ccc(S(C)(=O)=O)cc12 + [H][H]	14.7
CC(=O)c1cc([N+](=O)[O-])cc2ccc(S(C)(=O)=O)cc12 + O -> CC(=O)c1cccc2ccc(S(C)(=O)=O)cc12 + O[N+](=O)[O-]	28.9